# Isomers (computed, isolated molecules, 298.15 K)

## C3H5BrOS (±0.3 kcal/mol)

isomer,relative enthalpy (kcal/mol)
CC(=O)SCBr,0.0
CSC(=O)CBr,1.7
O=C(CS)CBr,7.0
Br[C@H]1OCCS1,12.1
CC(=S)OCBr,13.2
COC(=S)CBr,15.5
OCCC(=S)Br,18.9
SCO/C=C\Br,30.4

## C6H12F3N (±0.5 kcal/mol)

isomer,relative enthalpy (kcal/mol)
CCC[C@H](N)CC(F)(F)F,0.0
CC(C)(CCN)C(F)(F)F,0.2
NCCCCCC(F)(F)F,2.1

## C11H11F (±0.5 kcal/mol)

isomer,relative enthalpy (kcal/mol)
C=C(C)c1cccc(/C=C\F)c1,0.0
C=Cc1cccc(/C=C/CF)c1,2.2
C=CC/C=C/c1cccc(F)c1,2.8
C=CCc1cccc(/C=C\F)c1,4.2
CC#Cc1cccc(CCF)c1,11.0
CC#CC[C@H](F)c1ccccc1,12.6
CC#C[C@H](F)Cc1ccccc1,14.6
C#C[C@H](F)Cc1ccc(C)cc1,17.3
C#CCCc1cccc(CF)c1,18.7

## C11H10N2 (±0.6 kcal/mol)

isomer,relative enthalpy (kcal/mol)
Nc1cc(-c2ccccc2)ccn1,0.0
Nc1ccnc(-c2ccccc2)c1,2.5
Nc1ccc(-c2ccccc2)nc1,5.7
c1ccc(Cc2cnccn2)cc1,16.1

## C7H10F2N2O (±0.5 kcal/mol)

isomer,relative enthalpy (kcal/mol)
CC(=O)CC[C@](N)(C#N)C(F)F,0.0
CO/C(CC(F)F)=N/CCC#N,10.5
CO[C@]1(C(F)F)C[C@H](C#N)CN1,11.6

## C7H13BO4 (±0.5 kcal/mol)

isomer,relative enthalpy (kcal/mol)
CC(C)/C=C/C(=O)OCB(O)O,0.0
O=C(CB(O)O)C[C@H](O)C1CC1,13.5
O=C(CC1CC1)C[C@H](O)B(O)O,22.7
CC#CC(CB(O)O)(OC)OC,49.9
CC#CCC(OC)(OC)B(O)O,53.0

## C14H26N4O3Si (±0.3 kcal/mol)

isomer,relative enthalpy (kcal/mol)
CC[C@H]1COC[C@@H]([Si](C)(C)C)[C@@H]1NC(=O)N(C)c1ncno1,0.0
CC[C@H]1COC[C@@H]([Si](C)(C)C)[C@H]1NC(=O)N(C)c1ncno1,0.6
CC[C@H]1COC[C@H]([Si](C)(C)C)[C@H]1NC(=O)N(C)c1ncno1,1.0

## C12H19NSi (±0.2 kcal/mol)

isomer,relative enthalpy (kcal/mol)
C[Si](C)(C)[C@H]1CC[C@@H]1c1ccncc1,0.0
C[Si](C)(C)[C@H]1CC[C@H]1c1ccncc1,0.9